Calculated geometry (gas phase, Å, at the energy minimum)

39
C16H19NO2S
N -2.13 0.80 -0.73
S 1.38 0.36 1.11
H 2.05 2.50 -1.78
H -1.85 1.69 -0.36
H -0.90 4.44 0.50
H 3.02 -0.94 -2.94
O -1.46 -1.25 -1.37
H -2.97 0.39 -0.37
H 0.23 -4.00 -0.02
H -3.65 -0.99 3.24
H 2.21 0.54 -3.44
C 0.18 2.51 -0.03
C 1.09 -0.64 -2.04
H 4.07 1.11 -1.92
C 0.20 0.48 -1.51
H -2.38 -2.67 1.98
C -0.52 -3.49 0.57
H -0.77 -4.09 1.45
H 0.54 -1.17 -2.81
C -0.18 -0.08 1.81
C -0.70 -1.38 1.62
C -0.39 3.54 0.25
H 2.79 2.36 -0.19
H 3.45 0.01 -0.71
C -0.90 0.85 2.56
H 1.26 -1.35 -1.23
O 0.07 -2.25 0.95
C 2.41 -0.11 -2.58
C -1.19 -0.08 -1.17
C -2.68 -0.73 2.85
C -1.96 -1.69 2.13
H -2.70 1.27 3.64
C -2.15 0.53 3.07
H -1.41 -3.31 -0.04
C 3.16 0.68 -1.52
C 0.92 1.31 -0.41
H 0.02 1.20 -2.32
H -0.46 1.82 2.71
C 2.28 1.80 -0.97
SMILES: C#C[C@]1(Sc2ccccc2OC)CCCC[C@H]1C(N)=O

39
C16H19NO2S
N 2.00 1.25 0.15
H 0.11 -2.33 2.86
H 0.94 0.47 -2.99
O 2.95 0.03 -1.50
C -0.78 0.54 2.03
C -3.74 1.64 0.08
H 3.44 -1.43 1.28
H -3.27 2.39 0.72
C 2.36 -1.49 1.44
C -0.86 3.27 -2.45
C 0.14 2.46 -2.97
H -1.33 -2.72 0.89
H -4.37 0.99 0.68
C -1.84 2.75 -1.61
H 0.19 -4.02 2.38
O -2.77 0.80 -0.52
H -2.62 3.40 -1.24
C -1.83 1.40 -1.28
C 0.46 -3.00 2.08
C -0.79 0.57 -1.76
H 2.34 -3.63 1.24
H 2.09 -0.73 2.18
H -1.14 1.24 2.74
C -0.25 -2.66 0.77
H 1.91 -1.96 -0.61
C 0.12 -1.25 0.27
H 0.04 -3.37 -0.01
C 1.97 -2.88 1.94
H 1.23 1.31 0.79
H 0.89 2.86 -3.63
C -0.39 -0.25 1.21
H 2.26 2.09 -0.34
C 1.66 -1.18 0.11
C 0.16 1.11 -2.62
S -0.75 -1.15 -1.36
H -4.36 2.14 -0.67
H -0.89 4.32 -2.70
H 2.46 -3.07 2.90
C 2.24 0.08 -0.51
SMILES: C#C[C@]1(Sc2ccccc2OC)CCCC[C@@H]1C(N)=O

37
C11H17N7OSi
C 0.81 -3.78 -1.14
N 0.36 -0.81 0.09
H 2.21 -5.00 2.41
C 2.11 -5.02 1.33
H -1.31 6.98 -1.54
N -0.05 2.72 0.09
C 1.40 -0.90 0.90
H -2.74 6.79 -0.54
N 1.47 1.44 1.21
H 0.43 3.46 0.57
H 0.14 -3.01 -1.51
H -0.50 -3.56 2.66
H -2.92 6.83 -2.30
H -1.26 -2.85 1.23
H 2.79 0.20 2.17
H 1.77 -3.68 -1.64
C -2.13 5.01 -1.53
H 0.39 -4.75 -1.39
C 1.96 0.26 1.48
H 1.68 -5.99 1.05
C -0.63 -3.67 1.58
H -1.16 -4.61 1.40
C -2.80 3.00 -2.32
N 1.91 -2.17 1.09
H -3.46 2.43 -2.96
O 2.69 -2.23 2.29
C 0.42 1.46 0.35
N -1.19 4.49 -0.75
Si 1.01 -3.66 0.71
C -1.86 2.34 -1.54
H -1.76 1.27 -1.54
C -1.05 3.16 -0.75
H 3.57 -2.44 1.98
N -2.95 4.33 -2.33
H 3.10 -4.97 0.89
N -0.14 0.40 -0.20
C -2.29 6.50 -1.49
SMILES: Cc1nccc(Nc2ncc(N(O)[Si](C)(C)C)nn2)n1

26
C8H16N2
H -1.35 -0.08 -1.23
H 1.22 0.33 1.61
H -1.12 1.60 -1.69
H 0.58 1.94 -0.02
C -0.09 1.08 0.10
H -2.70 0.79 2.19
C -0.61 0.72 -1.29
H 0.13 0.04 -3.20
H 1.23 1.11 -2.34
H 2.30 -1.45 0.20
H 2.57 0.19 -0.35
C 0.53 0.28 -2.21
C 0.73 -0.07 0.72
C -0.20 -1.18 1.20
H 0.37 -1.95 1.72
H -0.69 -1.67 0.36
C -1.99 0.40 1.47
H -2.55 -0.02 0.64
H -0.81 2.02 1.76
H 0.57 -1.77 -1.56
C 1.81 -0.58 -0.24
C 1.26 -0.92 -1.62
H -0.84 -0.37 2.96
H 2.08 -1.22 -2.27
N -1.26 -0.70 2.09
N -1.19 1.51 0.97
SMILES: C1CC[C@H]2NCNC[C@H]2C1

26
C8H16N2
H -3.10 -0.08 0.07
N -2.63 0.70 0.51
H -0.85 1.51 -2.12
C 0.03 0.52 -0.58
C 2.30 -0.54 -0.61
H 0.45 -1.57 2.14
C 1.87 -1.49 0.51
H 0.47 1.40 -0.07
H -1.13 1.03 1.90
C -2.13 1.57 -0.53
H -2.95 1.89 -1.16
N -1.14 0.90 -1.37
C -0.41 -0.45 0.51
H 1.42 0.60 -2.22
H 1.50 -2.42 0.07
H -0.82 -1.33 0.01
H 0.68 -0.97 -1.96
H 1.17 0.01 1.89
H 2.77 0.34 -0.16
C 0.77 -0.87 1.37
H 2.73 -1.75 1.13
H 3.06 -1.01 -1.24
C -1.53 0.19 1.33
H -1.70 2.45 -0.03
H -1.94 -0.53 2.05
C 1.11 -0.11 -1.45
SMILES: C1CC[C@H]2NCNC[C@@H]2C1

15
C5H7NO2
H 2.51 -0.31 0.35
O -1.41 0.38 -0.29
C 0.46 -0.96 0.22
C -2.03 1.66 -0.47
N 0.65 -2.01 -2.17
H -0.25 -1.57 0.79
C 1.82 -0.94 0.91
H -1.51 2.22 -1.25
H -2.01 2.22 0.45
C -0.14 0.44 0.11
C 0.55 -1.55 -1.12
O 0.46 1.45 0.36
H 1.72 -0.53 1.91
H 2.22 -1.95 0.97
H -3.05 1.44 -0.77
SMILES: COC(=O)[C@H](C)C#N